Computed conformers (gas phase, atoms numbered as in the SMILES, hydrogens last, ±0.1 kcal/mol)

**OCC[C@]12CC[C@H](Cn3cncn3)[C@H](OC(F)(F)F)[C@H]1C2**

conformer: shape | energy above the lowest (kcal/mol)
- 1: H22-O1-C2-C3 -67°; O1-C2-C3-C4 64°; C2-C3-C4-C5 65°; C6-C7-C8-N9 65°; C7-C8-N9-C10 79° | 0.00
- 2: H22-O1-C2-C3 180°; O1-C2-C3-C4 -63°; C2-C3-C4-C5 -61°; C6-C7-C8-N9 65°; C7-C8-N9-C10 -115° | 0.14
- 3: H22-O1-C2-C3 179°; O1-C2-C3-C4 66°; C2-C3-C4-C5 -72°; C6-C7-C8-N9 172°; C7-C8-N9-C10 127° | 0.14
- 4: H22-O1-C2-C3 -68°; O1-C2-C3-C4 -62°; C2-C3-C4-C5 -61°; C6-C7-C8-N9 62°; C7-C8-N9-C10 -116° | 0.83
- 5: H22-O1-C2-C3 -177°; O1-C2-C3-C4 -61°; C2-C3-C4-C5 -58°; C6-C7-C8-N9 55°; C7-C8-N9-C10 -120° | 1.72

**OCC[C@]12CC[C@H](Cn3cncn3)[C@@H](OC(F)(F)F)[C@H]1C2**

- 1: H22-O1-C2-C3 172°; O1-C2-C3-C4 58°; C2-C3-C4-C5 61°; C6-C7-C8-N9 61°; C7-C8-N9-C10 -115° | 0.00
- 2: H22-O1-C2-C3 -54°; O1-C2-C3-C4 64°; C2-C3-C4-C5 63°; C6-C7-C8-N9 61°; C7-C8-N9-C10 -118° | 0.78
- 3: H22-O1-C2-C3 179°; O1-C2-C3-C4 178°; C2-C3-C4-C5 -67°; C6-C7-C8-N9 60°; C7-C8-N9-C10 -114° | 0.79
- 4: H22-O1-C2-C3 65°; O1-C2-C3-C4 178°; C2-C3-C4-C5 68°; C6-C7-C8-N9 66°; C7-C8-N9-C10 87° | 1.26
- 5: H22-O1-C2-C3 63°; O1-C2-C3-C4 176°; C2-C3-C4-C5 -67°; C6-C7-C8-N9 66°; C7-C8-N9-C10 85° | 1.40

**F[C@H]1CCC=C[C@@H]1Cc1ccccc1**

- 1: C6-C7-C8-C9 65°; C7-C8-C9-C10 -106° | 0.00
- 2: C6-C7-C8-C9 -67°; C7-C8-C9-C10 -95° | 0.22
- 3: C6-C7-C8-C9 174°; C7-C8-C9-C10 111° | 0.86
- 4: C6-C7-C8-C9 62°; C7-C8-C9-C10 -100° | 1.04
- 5: C6-C7-C8-C9 -71°; C7-C8-C9-C10 -101° | 1.22